## Tautomeric equilibria, calculated (gas phase, 298.15 K, ±0.4 kcal/mol)

tautomer A	tautomer B	ΔH (A to B) (kcal/mol)	ΔG (A to B) (kcal/mol)
CCCC(C#N)=[N+]([O-])O	CCCC(C#N)[N+](=O)[O-]	-6.6	-6.5
COC(O)=CC(C)C#N	COC(=O)CC(C)C#N	-25.0	-25.0
N#CC(Br)C=[N+]([O-])O	N#CC(Br)C[N+](=O)[O-]	-10.8	-10.6
N#CC(CBr)C(=N)O	N#CC(CBr)C(N)=O	-13.3	-13.5
N#CC(CBr)=C(N)O	N#CC(CBr)C(N)=O	-10.7	-10.9